Conformers, computed (isolated molecules, atoms numbered as in the SMILES, hydrogens last, from a machine-learned potential, ±0.4 kJ/mol)

**C=CO[C@H](/C=C\C=O)OC**

conformer,shape,energy above the lowest (kJ/mol)
1,C1-C2-O3-C4 -8°; C2-O3-C4-C5 -166°; O3-C4-C5-C6 174°; C5-C6-C7-O8 178°; O3-C4-O9-C10 59°,0.0
2,C1-C2-O3-C4 178°; C2-O3-C4-C5 64°; O3-C4-C5-C6 -141°; C5-C6-C7-O8 178°; O3-C4-O9-C10 -62°,3.7
3,C1-C2-O3-C4 -175°; C2-O3-C4-C5 62°; O3-C4-C5-C6 -153°; C5-C6-C7-O8 179°; O3-C4-O9-C10 -63°,3.8
4,C1-C2-O3-C4 8°; C2-O3-C4-C5 60°; O3-C4-C5-C6 59°; C5-C6-C7-O8 -178°; O3-C4-O9-C10 -60°,4.0
5,C1-C2-O3-C4 -9°; C2-O3-C4-C5 -166°; O3-C4-C5-C6 15°; C5-C6-C7-O8 -177°; O3-C4-O9-C10 59°,4.8

**CNC[P@](CF)OB(O)c1ncnc2ccnnc12**

conformer,shape,energy above the lowest (kJ/mol)
1,C1-N2-C3-P4 -86°; N2-C3-P4-C5 -78°; C3-P4-C5-F6 -52°; C3-P4-O7-B8 161°; P4-O7-B8-O9 -5°; hydrogen bond O9-H···N18 1.89 Å,0.0
2,C1-N2-C3-P4 177°; N2-C3-P4-C5 55°; C3-P4-C5-F6 75°; C3-P4-O7-B8 -157°; P4-O7-B8-O9 157°; hydrogen bond O9-H···N18 1.93 Å,3.0
3,C1-N2-C3-P4 -62°; N2-C3-P4-C5 -58°; C3-P4-C5-F6 -35°; C3-P4-O7-B8 -101°; P4-O7-B8-O9 -160°; hydrogen bond O9-H···N18 1.93 Å,9.5
4,C1-N2-C3-P4 64°; N2-C3-P4-C5 162°; C3-P4-C5-F6 155°; C3-P4-O7-B8 -163°; P4-O7-B8-O9 154°; hydrogen bond O9-H···N18 1.96 Å,10.3